# Computed heats of reaction (isolated molecules, 298.15 K, ±0.02 eV)

reaction: type, heat of reaction (eV), ΔG (eV)
O=CCC(=O)ON=Cc1ccc([N+](=O)[O-])cc1 + ClCl → O=CC(Cl)C(=O)ON=Cc1ccc([N+](=O)[O-])cc1 + Cl: chlorination of a saturated carbon, -0.990, -0.957
C#CCC(=O)OO + C → C#CCC + O=COO: exchange of groups with methane, 0.272, 0.198
CC(C)(C)CC(=O)OO + C → CC(=O)OO + CC(C)(C)C: exchange of groups with methane, 0.088, 0.030
CC(C)CC(=O)OO + [H][H] → CC(C)CC(=O)O + O: reduction of the hydroperoxide with hydrogen, -3.371, -3.481
CN(C)CC(=O)OO + C → CCN(C)C + O=COO: exchange of groups with methane, 0.370, 0.287
COC(=O)CC(=O)OO + O → CO + O=C(O)CC(=O)OO: hydrolysis of the C(=O)-O bond, 0.234, 0.179
COCC(=O)OO + C → CCOC + O=COO: exchange of groups with methane, 0.250, 0.168
CP(C)CC(=O)OO + [H][H] → CP(C)CC(=O)O + O: reduction of the hydroperoxide with hydrogen, -3.362, -3.472
CS(=O)CC(=O)OO + C → CC(=O)OO + CS(C)=O: exchange of groups with methane, -0.013, -0.165
CSCC(=O)OO + C → CCSC + O=COO: exchange of groups with methane, 0.390, 0.298
N#CCC(=O)OO + C → CC#N + CC(=O)OO: exchange of groups with methane, -0.264, -0.330
N#CCCC(=O)OO + C → CC#N + CCC(=O)OO: exchange of groups with methane, -0.024, -0.066